A relaxed molecule, calculated positions (Å). Atoms in no particular order

atom  x (Å)   y (Å)   z (Å)
C1    0.752   -0.056  -1.682
O2    -1.778  1.396   -1.217
H3    -0.744  -2.848  0.414
H4    2.295   -2.757  3.450
C5    -1.336  1.583   0.056
C6    0.715   -2.934  2.006
C7    0.340   1.011   -2.374
H8    3.189   -0.669  2.469
C9    -0.901  1.756   -2.237
H10   -0.661  2.985   -3.916
C11   -1.281  2.723   -3.073
C12   0.640   -1.222  0.331
H13   1.015   1.372   -3.136
C14   0.116   -2.387  0.879
H15   0.314   -3.842  2.435
C16   1.830   -2.325  2.576
H17   1.725   -0.499  -1.852
H18   2.094   0.344   0.486
C19   1.739   -0.590  0.897
H20   -3.315  1.227   0.770
H21   -2.187  -0.109  0.983
C22   2.335   -1.156  2.020
O23   -0.021  -0.697  -0.757
H24   -2.213  3.244   -2.921
O25   -0.318  2.158   0.325
C26   -2.292  0.975   1.033
H27   -2.053  1.318   2.033

SMILES: C=C(/C=C\Oc1ccccc1)OC(C)=O